Computed electron affinities of radicals (isolated molecules, 298.15 K, from a machine-learned potential, ±0.5 kcal/mol)

| radical | anion | electron affinity (kcal/mol) |
| --- | --- | --- |
| [O]Cc1cocc1Br | [O-]Cc1cocc1Br | 52.4 |
| [O]Cc1cocc1C=O | O=Cc1cocc1C[O-] | 54.0 |
| [O]c1cocc1C=O | O=Cc1cocc1[O-] | 55.4 |
| [O]C(=O)c1cocc1C=O | O=Cc1cocc1C(=O)[O-] | 93.0 |